Conformers of NC(=O)c1c(N)cc(F)c2c1CC[C@@H](Br)[C@H]2C=O (calculated, gas phase, atoms numbered as in the SMILES, hydrogens last, from a machine-learned potential, ±0.1 kcal/mol):

| conformer | shape | relative energy (kcal/mol) |
| --- | --- | --- |
| 1 | H19-N1-C2-O3 5°; N1-C2-C4-C5 130°; C4-C5-N6-H21 165°; C14-C16-C17-O18 -79°; hydrogen bond N6-H···O3 2.06 Å | 0.00 |
| 2 | H19-N1-C2-O3 -7°; N1-C2-C4-C5 -132°; C4-C5-N6-H21 -30°; C14-C16-C17-O18 91°; hydrogen bond N6-H···O3 2.03 Å | 1.04 |
| 3 | H19-N1-C2-O3 -164°; N1-C2-C4-C5 46°; C4-C5-N6-H21 23°; C14-C16-C17-O18 95° | 1.56 |
| 4 | H19-N1-C2-O3 -7°; N1-C2-C4-C5 -119°; C4-C5-N6-H21 -165°; C14-C16-C17-O18 -80°; hydrogen bond N6-H···O3 2.17 Å | 1.72 |